**Reaction thermochemistry (computed, isolated molecules, 298.15 K, ±0.6 kcal/mol)**

{"reaction": "CS(=O)(=O)C1CC(Cc2ccccc2)C(=O)O1 + chlorine, ClCl -> CS(=O)(=O)C1OC(=O)C(Cc2ccccc2)C1Cl + hydrogen chloride, Cl", "type": "chlorination of a saturated carbon", "reaction_enthalpy_kcal_per_mol": -24.4}
{"reaction": "Nc1cc(F)[nH]n1 + chlorine, ClCl -> Nc1n[nH]c(F)c1Cl + hydrogen chloride, Cl", "type": "chlorination of the aromatic ring", "reaction_enthalpy_kcal_per_mol": -24.8}
{"reaction": "CCN1CCC(C(C)C)CC1 + chlorine, ClCl -> CCN1CCC(C(C)C)C(Cl)C1 + hydrogen chloride, Cl", "type": "chlorination of a saturated carbon", "reaction_enthalpy_kcal_per_mol": -31.7}
{"reaction": "C#CCCC(=NC)OC + hydrogen, [H][H] -> C#CCCC(NC)OC", "type": "hydrogenation of the C=N bond", "reaction_enthalpy_kcal_per_mol": -13.8}